**Heats of reaction (computed, isolated molecules, 298.15 K, from a machine-learned potential, ±0.5 kcal/mol)**

reaction: type, reaction enthalpy (kcal/mol), ΔG (kcal/mol)
CC(=C=O)CCl + C ⇌ CC + O=C=CCCl: exchange of groups with methane, 4.0, 3.3